Geometry, calculated (isolated molecules, Å, at the energy minimum)

20
C6H10N2O2
H -1.9208 2.0616 0.9210
N 0.8520 3.4305 1.4703
C 0.7169 -0.1275 0.4047
C 0.0305 2.6227 1.3699
C -0.9747 1.5797 1.1673
H 1.5463 0.5832 0.4252
C -0.5589 0.6209 0.0342
H 0.6138 -0.5371 1.4100
N -0.3793 1.2711 -1.2552
H -0.2773 -4.0693 -1.2077
C 1.0426 -1.2463 -0.5683
H -1.3682 -0.1024 -0.0673
H 1.0038 -0.8893 -1.5973
O 0.3562 -3.3583 -1.3661
C 0.1025 -2.4117 -0.4412
H 0.2953 2.0244 -1.1820
H -1.2449 1.6745 -1.5868
H 2.0506 -1.6307 -0.4070
O -0.7749 -2.5282 0.3764
H -1.1112 1.0321 2.1000
SMILES: N#CC[C@@H](N)CCC(=O)O

18
C7H7NO3
C 2.0651 2.1139 0.3289
C 1.7040 -0.1041 -0.4670
C 2.5295 1.0173 -0.3710
H -2.6490 -2.3318 0.6300
C -1.4978 -1.0615 -0.6146
N 0.8654 2.1506 0.9290
H 2.6663 3.0068 0.4265
O -0.3543 -1.1773 0.1325
H 2.0056 -0.9922 -1.0033
O -1.7275 -0.1196 -1.3145
H -1.1832 1.9712 1.8507
H 3.5045 1.0326 -0.8326
O -1.0994 1.0980 1.4508
H -3.2398 -2.1865 -1.0446
C -2.3603 -2.2670 -0.4169
H -1.7993 -3.1654 -0.6636
C 0.4730 -0.0700 0.1417
C 0.0975 1.0849 0.8382
SMILES: CC(=O)Oc1cccnc1O

31
C15H14OS
H 4.3217 -1.4756 -1.1958
C 2.3813 -1.1841 -0.3318
S -1.0479 -0.0265 -2.1452
C -1.4418 0.6808 1.9617
H 1.0104 3.6606 1.3901
C 0.5857 1.5984 0.9823
C 0.0761 -0.7935 0.5792
H 3.6056 -0.8044 -3.4691
C -0.8187 3.0075 2.3128
C 1.5727 -0.4468 -2.8901
H -2.5892 2.0854 3.0874
O -0.3732 -1.8527 0.9768
H -1.3186 -2.2419 -3.0665
H -2.8097 -1.5827 -2.3626
C 0.6505 -0.4420 -1.8444
H -2.0164 -1.1993 2.8341
C 3.2973 -1.1831 -1.3776
C -1.6895 1.9403 2.5040
C -0.2769 0.5175 1.1864
H -3.3253 -0.0154 2.6744
C 0.3284 2.8381 1.5498
H 1.2416 -0.1737 -3.8824
H 2.6866 -1.4775 0.6636
C 2.8949 -0.8066 -2.6550
C -1.7371 -1.6991 -2.2231
C -2.4342 -0.4214 2.1992
C 1.0636 -0.7957 -0.5575
H 1.4696 1.4612 0.3751
H -2.7201 -0.9039 1.2659
H -1.0427 3.9689 2.7536
H -1.5448 -2.2327 -1.2952
SMILES: CSc1ccccc1C(=O)c1ccccc1C

13
C5H6OS
C -1.2609 0.2244 -0.9474
C 0.4894 0.7333 0.8806
H 0.2829 1.7921 0.9113
O -0.8141 1.2011 -1.8789
H -2.0934 0.6902 -0.4227
H 2.0825 0.5655 2.3858
C 0.2731 -1.4565 0.1648
C -0.1895 -0.1777 0.0172
H -0.0107 0.8685 -2.2843
S 1.5095 -1.5621 1.3422
H -0.0582 -2.3378 -0.3594
H -1.6430 -0.6615 -1.4610
C 1.4323 0.1206 1.6519
SMILES: OCc1ccsc1

25
C11H11NO2
H -1.9009 -1.4595 -1.4348
H -2.0976 0.2112 -1.9673
H 0.1965 -1.2151 2.7665
C -1.3889 -0.5067 -1.5562
H 1.3120 0.5815 4.0380
H 1.2883 2.2444 3.4473
C -0.6408 1.3307 0.0010
C 0.6941 1.3394 3.5601
C -0.5499 -0.9352 0.7785
N 0.8521 1.5471 -3.2414
H -0.7103 -1.9927 0.6128
C 0.6733 -1.8147 -2.1368
C -0.8592 -0.0266 -0.2331
C -0.0367 -0.4946 1.9930
C 0.1784 0.8612 2.2325
H -0.7428 -1.1171 -3.5182
H 2.4716 -2.2143 -1.8745
H -0.1313 1.5680 4.2353
H -0.8665 2.0526 -0.7729
C -0.1293 1.7656 1.2169
O 1.9598 -1.4601 -2.1953
C 0.3868 0.5279 -2.9586
O 0.2866 -2.8886 -1.7622
H 0.0340 2.8233 1.3783
C -0.2791 -0.7277 -2.6091
SMILES: Cc1ccc(C[C@@H](C#N)C(=O)O)cc1

12
C4H4FNOS
O -0.5306 -0.3977 0.7121
C 0.0962 1.1704 1.9986
H -1.4431 -1.2613 -1.6518
H -0.2475 -1.8237 -2.8404
F 0.2080 1.9007 3.0861
C 0.7327 1.4318 0.7672
N -0.6548 0.1089 2.0142
C -0.3958 -1.4920 -1.8163
H -0.0647 -2.2623 -1.1280
S 0.6176 -0.0099 -1.6510
C 0.2896 0.3981 0.0013
H 1.3925 2.2369 0.5083
SMILES: CSc1cc(F)no1